Calculated tautomers (gas phase, 298.15 K, ±0.03 eV)

| tautomer A | tautomer B | ΔH (A to B) (eV) | ΔG (A to B) (eV) |
| --- | --- | --- | --- |
| CC(=O)NN1CCCC=C1O | CC(=O)NN1CCCCC1=O | -0.983 | -1.001 |
| C=C(O)NN1CCCCC1=O | CC(=O)NN1CCCCC1=O | -0.952 | -1.000 |
| C=C(O)NN1CCCC=C1O | CC(=O)NN1CCCCC1=O | -1.859 | -1.909 |
| CC(O)=NN1CCCC=C1O | CC(=O)NN1CCCCC1=O | -1.184 | -1.222 |
| CC(=O)OC1C=C(O)N(C(C)(C)C)CC1 | CC(=O)OC1CCN(C(C)(C)C)C(=O)C1 | -0.947 | -0.941 |
| C=C(O)OC1CCN(C(C)(C)C)C(=O)C1 | CC(=O)OC1CCN(C(C)(C)C)C(=O)C1 | -1.162 | -1.181 |
| C=C(O)OC1C=C(O)N(C(C)(C)C)CC1 | CC(=O)OC1CCN(C(C)(C)C)C(=O)C1 | -2.101 | -2.123 |
| C=C(O)OC1CCN(C(C)=O)C(=O)C1 | CC(=O)OC1CCN(C(C)=O)C(=O)C1 | -1.170 | -1.191 |
| C=C(O)OC1CCN(C(=C)O)C(=O)C1 | CC(=O)OC1CCN(C(C)=O)C(=O)C1 | -1.874 | -1.933 |
| C=C(O)OC1C=C(O)N(C(=C)O)CC1 | CC(=O)OC1CCN(C(C)=O)C(=O)C1 | -2.901 | -2.950 |
| CC(=O)OC1C=C(O)N(C(C)=O)CC1 | CC(=O)OC1CCN(C(C)=O)C(=O)C1 | -0.602 | -0.616 |
| C=C(O)OC1CCN(C(=N)O)C(=O)C1 | CC(=O)OC1CCN(C(N)=O)C(=O)C1 | -1.790 | -1.849 |
| CC(=O)OC1C=C(O)N(C(N)=O)CC1 | CC(=O)OC1CCN(C(N)=O)C(=O)C1 | -0.841 | -0.852 |
| C=C(O)OC1C=C(O)N(C(=N)O)CC1 | CC(=O)OC1CCN(C(N)=O)C(=O)C1 | -2.755 | -2.779 |
| C=C(O)OC1C=C(O)N(C(N)=O)CC1 | CC(=O)OC1CCN(C(N)=O)C(=O)C1 | -2.064 | -2.134 |
| CC(=O)OC1C=C(O)N(C=O)CC1 | CC(=O)OC1CCN(C=O)C(=O)C1 | -0.639 | -0.660 |
| C=C(O)OC1C=C(O)N(C=O)CC1 | CC(=O)OC1CCN(C=O)C(=O)C1 | -1.843 | -1.902 |
| C=C(O)OC1CCN(C=O)C(=O)C1 | CC(=O)OC1CCN(C=O)C(=O)C1 | -1.187 | -1.208 |
| C=C(O)OC1C=C(O)N(CN)CC1 | CC(=O)OC1CCN(CN)C(=O)C1 | -2.089 | -2.162 |
| CC(=O)OC1C=C(O)N(CN)CC1 | CC(=O)OC1CCN(CN)C(=O)C1 | -0.919 | -0.925 |
| C=C(O)OC1CCN(CN)C(=O)C1 | CC(=O)OC1CCN(CN)C(=O)C1 | -1.155 | -1.186 |
| CC(=O)OC1C=C(O)N(Cl)CC1 | CC(=O)OC1CCN(Cl)C(=O)C1 | -0.818 | -0.820 |
| C=C(O)OC1C=C(O)N(Cl)CC1 | CC(=O)OC1CCN(Cl)C(=O)C1 | -1.951 | -1.989 |
| C=C(O)OC1CCN(Cl)C(=O)C1 | CC(=O)OC1CCN(Cl)C(=O)C1 | -1.149 | -1.180 |
| C=C(O)OC1CCN(OC(C)=O)C(=O)C1 | CC(=O)OC1CCN(OC(C)=O)C(=O)C1 | -1.219 | -1.251 |
| C=C(O)OC1C=C(O)N(OC(=C)O)CC1 | CC(=O)OC1CCN(OC(C)=O)C(=O)C1 | -3.124 | -3.160 |
| C=C(O)OC1C=C(O)N(OC(C)=O)CC1 | CC(=O)OC1CCN(OC(C)=O)C(=O)C1 | -1.918 | -1.947 |
| CC(=O)OC1C=C(O)N(OC(C)=O)CC1 | CC(=O)OC1CCN(OC(C)=O)C(=O)C1 | -0.723 | -0.723 |